Conformers of C=CCC/C(=N\C)c1ccc([N+](=O)[O-])cc1 (computed, isolated molecules, atoms numbered as in the SMILES, hydrogens last, from a machine-learned potential, ±0.004 eV)

conformer	shape	relative energy (eV)
1	C1-C2-C3-C4 120°; C2-C3-C4-C5 -177°; C3-C4-C5-N6 -93°; C4-C5-C8-C9 -6°; C10-C11-N12-O13 180°	0.000
2	C1-C2-C3-C4 0°; C2-C3-C4-C5 178°; C3-C4-C5-N6 96°; C4-C5-C8-C9 0°; C10-C11-N12-O13 179°	0.002
3	C1-C2-C3-C4 117°; C2-C3-C4-C5 178°; C3-C4-C5-N6 94°; C4-C5-C8-C9 4°; C10-C11-N12-O13 1°	0.002
4	C1-C2-C3-C4 -111°; C2-C3-C4-C5 62°; C3-C4-C5-N6 -112°; C4-C5-C8-C9 -156°; C10-C11-N12-O13 1°	0.002
5	C1-C2-C3-C4 118°; C2-C3-C4-C5 60°; C3-C4-C5-N6 -108°; C4-C5-C8-C9 -166°; C10-C11-N12-O13 1°	0.003